Calculated bond lengths and angles of CS[C@H]1CC[C@H]1O[C@@H]1CCC[C@H]2C[C@H]2C1 (gas phase, atoms numbered as in the SMILES, hydrogens last)

bond: length (Å)
C1-S2: 1.801
S2-C3: 1.801
C3-C4: 1.548
C4-C5: 1.546
C5-C6: 1.529
C6-O7: 1.395
O7-C8: 1.434
C8-C9: 1.516
C9-C10: 1.524
C10-C11: 1.525
C11-C12: 1.512
C12-C13: 1.507
C13-C14: 1.509
C14-C15: 1.512
C6-C3: 1.556
C15-C8: 1.523
C14-C12: 1.501

angle: value (degrees)
C1-S2-C3: 97.7
S2-C3-C4: 114.0
S2-C3-C6: 110.2
C4-C3-C6: 87.0
C3-C4-C5: 88.8
C4-C5-C6: 88.1
C5-C6-O7: 115.2
C5-C6-C3: 89.2
O7-C6-C3: 119.0
C6-O7-C8: 113.4
O7-C8-C9: 106.1
O7-C8-C15: 108.5
C9-C8-C15: 114.7
C8-C9-C10: 115.2